**Computed conformers of N[C@H](C=O)C(=O)OC[N+](=O)[O-] (isolated molecules, atoms numbered as in the SMILES, hydrogens last, from a machine-learned potential, ±0.004 eV)**

{"conformer": "1", "shape": "H12-N1-C2-C3 -11°; N1-C2-C3-O4 4°; N1-C2-C5-O6 15°; C2-C5-O7-C8 -170°; C5-O7-C8-N9 78°; hydrogen bond N1-H···O4 2.23 Å", "delta_e_ev": 0.000}
{"conformer": "2", "shape": "H12-N1-C2-C3 81°; N1-C2-C3-O4 -129°; N1-C2-C5-O6 21°; C2-C5-O7-C8 -180°; C5-O7-C8-N9 -80°", "delta_e_ev": 0.027}
{"conformer": "3", "shape": "H12-N1-C2-C3 17°; N1-C2-C3-O4 -8°; N1-C2-C5-O6 0°; C2-C5-O7-C8 173°; C5-O7-C8-N9 -79°; hydrogen bond N1-H···O4 2.20 Å", "delta_e_ev": 0.029}
{"conformer": "4", "shape": "H12-N1-C2-C3 153°; N1-C2-C3-O4 -10°; N1-C2-C5-O6 -163°; C2-C5-O7-C8 -175°; C5-O7-C8-N9 80°", "delta_e_ev": 0.087}
{"conformer": "5", "shape": "H12-N1-C2-C3 -5°; N1-C2-C3-O4 8°; N1-C2-C5-O6 -145°; C2-C5-O7-C8 169°; C5-O7-C8-N9 -76°; hydrogen bond N1-H···O4 2.17 Å", "delta_e_ev": 0.095}